# Reaction thermochemistry (computed, gas phase, 298.15 K, ±0.5 to 1.1 kcal/mol)

reaction	type	heat of reaction (kcal/mol)	Gibbs energy of reaction (kcal/mol)	log10 K
CC(CC#N)ON=O + C ⇌ CC#N + CC(C)ON=O	exchange of groups with methane	0.1	-1.0	0.7
CC(CC#N)ON=O + C ⇌ CC + N#CCCON=O	exchange of groups with methane	7.2	6.1	-4.5
CC(CC#N)ON=O + ClCl ⇌ N#CCC(CCl)ON=O + Cl	chlorination of a saturated carbon	-25.8	-25.2	18.5
CC(CC#N)ON=O + ClCl ⇌ CC(ON=O)C(Cl)C#N + Cl	chlorination of a saturated carbon	-22.5	-21.8	16.0
CC(CC#N)ON=O + O ⇌ CC(O)CC#N + O=NO	hydrolysis of the nitrite	3.4	2.7	-2.0
CC(CC#N)ON=O + O ⇌ CC(CC(N)=O)ON=O	addition of water to the C≡N bond	-18.2	-6.7	4.9
CC(=O)NCCOO + O ⇌ CC(=O)O + NCCOO	hydrolysis of the C(=O)-N bond	9.2	7.3	-5.3
CC(=O)NCCOO + C ⇌ CCNC(C)=O + COO	exchange of groups with methane	10.6	6.3	-4.6
CC(=O)NCCOO + [H][H] ⇌ CC(=O)NCCO + O	reduction of the hydroperoxide with hydrogen	-72.2	-75.5	55.3
CC(=O)NCCOO + CSC ⇌ CC(=O)NCCO + CS(C)=O	oxidation of dimethyl sulfide by the hydroperoxide	-41.7	-42.4	31.1
CC(=O)NCCOO + ClCl ⇌ O=C(CCl)NCCOO + Cl	chlorination of a saturated carbon	-22.8	-23.5	17.2
CC(=O)NCCOO ⇌ CC(=O)NCC=O + O	loss of water from the hydroperoxide	-54.0	-66.6	48.8
CC(=O)NCCOO + C ⇌ CCOO + CNC(C)=O	exchange of groups with methane	9.5	4.6	-3.4
CC(=O)NCCOO + ClCl ⇌ CC(=O)NCC(Cl)OO + Cl	chlorination of a saturated carbon	-31.2	-30.5	22.4
C=CC1CCCC(Cc2ccccc2)C1 + ClCl ⇌ C=CC1CC(Cc2ccccc2)CCC1Cl + Cl	chlorination of a saturated carbon	-31.6	-30.9	22.6
C=CC1CCCC(Cc2ccccc2)C1 + ClCl ⇌ C=CC1CCCC(Cc2ccccc2Cl)C1 + Cl	chlorination of the aromatic ring	-29.9	-28.7	21.0
C=CC1CCCC(Cc2ccccc2)C1 + O ⇌ OCCC1CCCC(Cc2ccccc2)C1	addition of water to the C=C bond	-7.9	3.4	-2.5
C=CC1CCCC(Cc2ccccc2)C1 + ClCl ⇌ C=CC1CC(Cl)CC(Cc2ccccc2)C1 + Cl	chlorination of a saturated carbon	-32.2	-31.6	23.1
C=CC1CCCC(Cc2ccccc2)C1 + Br ⇌ CC(Br)C1CCCC(Cc2ccccc2)C1	addition of hydrogen bromide to the C=C bond	-19.3	-7.9	5.8
C=CC1CCCC(Cc2ccccc2)C1 + [H][H] ⇌ CCC1CCCC(Cc2ccccc2)C1	hydrogenation of the C=C bond	-29.9	-21.1	15.5
C=CC1CCCC(Cc2ccccc2)C1 + C ⇌ C=C + CC1CCCC(Cc2ccccc2)C1	exchange of groups with methane	4.8	4.0	-2.9
C=CC1CCCC(Cc2ccccc2)C1 + C ⇌ C=CC1CCCC(C)C1 + Cc1ccccc1	exchange of groups with methane	3.3	0.1	-0.1
CN(C)c1cnc(CN)nc1 + ClCl ⇌ CN(C)c1cnc(CN)nc1Cl + Cl	chlorination of the aromatic ring	-29.6	-28.4	20.8
CN(C)c1cnc(CN)nc1 + ClCl ⇌ CN(CCl)c1cnc(CN)nc1 + Cl	chlorination of a saturated carbon	-32.4	-31.7	23.2
CN(C)c1cnc(CN)nc1 + O[N+](=O)[O-] ⇌ CN(C)c1cnc(CN)nc1[N+](=O)[O-] + O	nitration of the aromatic ring with nitric acid	-24.0	-22.5	16.5
CN(C)c1cnc(CN)nc1 + C ⇌ CN + Cc1ncc(N(C)C)cn1	exchange of groups with methane	4.4	2.0	-1.5
CN(C)c1cnc(CN)nc1 + ClCl ⇌ CN(C)c1cnc(C(N)Cl)nc1 + Cl	chlorination of a saturated carbon	-34.8	-33.8	24.8
C=CCCCCCCc1ccccc1 + O[N+](=O)[O-] ⇌ C=CCCCCCCc1ccccc1[N+](=O)[O-] + O	nitration of the aromatic ring with nitric acid	-28.3	-26.2	19.2
C=CCCCCCCc1ccccc1 + Cl ⇌ ClCCCCCCCCc1ccccc1	addition of hydrogen chloride to the C=C bond	-15.3	-3.1	2.3
C=CCCCCCCc1ccccc1 + C ⇌ C=CC + CCCCCCc1ccccc1	exchange of groups with methane	2.4	0.3	-0.2
C=CCCCCCCc1ccccc1 + C=CC=C ⇌ C1=CCC(CCCCCCc2ccccc2)CC1	Diels-Alder reaction with 1,3-butadiene	-39.1	-23.2	17.0
C=CCCCCCCc1ccccc1 + O ⇌ OCCCCCCCCc1ccccc1	addition of water to the C=C bond	-7.5	5.4	-4.0
C=CCCCCCCc1ccccc1 + ClCl ⇌ C=CCCCCC(Cl)Cc1ccccc1 + Cl	chlorination of a saturated carbon	-31.6	-30.0	22.0
C=CCCCCCCc1ccccc1 + [H][H] ⇌ CCCCCCCCc1ccccc1	hydrogenation of the C=C bond	-29.7	-19.9	14.6
C=CCCCCCCc1ccccc1 + ClCl ⇌ C=CCCCCCCc1ccc(Cl)cc1 + Cl	chlorination of the aromatic ring	-29.5	-28.8	21.1
C(=Cc1cccc(C2CC2)c1)Cc1ccccc1 + ClCl ⇌ Clc1cc(C=CCc2ccccc2)cc(C2CC2)c1 + Cl	chlorination of the aromatic ring	-30.2	-30.2	22.2
C(=Cc1cccc(C2CC2)c1)Cc1ccccc1 + [H][H] ⇌ CC(C)c1cccc(C=CCc2ccccc2)c1	opening of the three-membered ring with hydrogen	-37.0	-29.8	21.8
C(=Cc1cccc(C2CC2)c1)Cc1ccccc1 + [H][H] ⇌ c1ccc(CCCc2cccc(C3CC3)c2)cc1	hydrogenation of the C=C bond	-26.9	-18.3	13.4
C(=Cc1cccc(C2CC2)c1)Cc1ccccc1 + Br ⇌ BrC(CCc1ccccc1)c1cccc(C2CC2)c1	addition of hydrogen bromide to the C=C bond	-16.2	-5.4	4.0
C(=Cc1cccc(C2CC2)c1)Cc1ccccc1 + O[N+](=O)[O-] ⇌ O=[N+]([O-])c1ccc(C2CC2)cc1C=CCc1ccccc1 + O	nitration of the aromatic ring with nitric acid	-28.1	-27.0	19.8
C(=Cc1cccc(C2CC2)c1)Cc1ccccc1 + C ⇌ C=Cc1cccc(C2CC2)c1 + CCc1ccccc1	exchange of groups with methane	4.9	1.0	-0.7
C(=Cc1cccc(C2CC2)c1)Cc1ccccc1 + C=CC=C ⇌ C1=CCC(c2cccc(C3CC3)c2)C(Cc2ccccc2)C1	Diels-Alder reaction with 1,3-butadiene	-38.5	-23.9	17.5
C(=Cc1cccc(C2CC2)c1)Cc1ccccc1 + ClCl ⇌ Clc1ccc(C=CCc2ccccc2)cc1C1CC1 + Cl	chlorination of the aromatic ring	-29.6	-29.7	21.8
FC1CCCC(c2ccccc2)C1 + O[N+](=O)[O-] ⇌ O=[N+]([O-])c1ccccc1C1CCCC(F)C1 + O	nitration of the aromatic ring with nitric acid	-27.3	-25.6	18.8
FC1CCCC(c2ccccc2)C1 + O[N+](=O)[O-] ⇌ O=[N+]([O-])c1ccc(C2CCCC(F)C2)cc1 + O	nitration of the aromatic ring with nitric acid	-31.1	-29.6	21.7
FC1CCCC(c2ccccc2)C1 + ClCl ⇌ FC1(Cl)CCCC(c2ccccc2)C1 + Cl	chlorination of a saturated carbon	-33.4	-32.5	23.8
FC1CCCC(c2ccccc2)C1 + ClCl ⇌ FC1CCC(Cl)C(c2ccccc2)C1 + Cl	chlorination of a saturated carbon	-31.4	-30.5	22.3
FC1CCCC(c2ccccc2)C1 + ClCl ⇌ FC1CCCC(c2ccc(Cl)cc2)C1 + Cl	chlorination of the aromatic ring	-29.5	-29.0	21.3
FC1CCCC(c2ccccc2)C1 + ClCl ⇌ FC1CCCC(c2ccccc2Cl)C1 + Cl	chlorination of the aromatic ring	-29.0	-28.3	20.7
O=CC(=O)C=CC(O)c1ccco1 + [H][H] ⇌ O=C(C=CC(O)c1ccco1)CO	hydrogenation of the C=O bond	-24.4	-15.4	11.3
O=CC(=O)C=CC(O)c1ccco1 + O ⇌ O=CC(O)(O)C=CC(O)c1ccco1	hydration of the carbonyl group	-6.4	5.4	-4.0
O=CC(=O)C=CC(O)c1ccco1 + CO ⇌ COC(O)C(=O)C=CC(O)c1ccco1	addition of methanol to the carbonyl group	-15.5	-2.3	1.7
O=CC(=O)C=CC(O)c1ccco1 + C ⇌ C=O + CC(=O)C=CC(O)c1ccco1	exchange of groups with methane	4.4	2.9	-2.1
O=CC(=O)C=CC(O)c1ccco1 + CN ⇌ CN=CC(=O)C=CC(O)c1ccco1 + O	imine formation with methylamine	-8.0	-6.3	4.6
O=CC(=O)C=CC(O)c1ccco1 + NO ⇌ O=C(C=CC(O)c1ccco1)C=NO + O	oxime formation	-17.1	-15.2	11.2
O=CC(=O)C=CC(O)c1ccco1 + O ⇌ O=CC(=O)C(O)CC(O)c1ccco1	addition of water to the C=C bond	-12.7	0.7	-0.5
O=CC(=O)C=CC(O)c1ccco1 + Cl ⇌ O=CC(=O)CC(Cl)C(O)c1ccco1	addition of hydrogen chloride to the C=C bond	-14.6	-2.8	2.1
C#CCC=NC(=O)CC(=O)O + C ⇌ C#CCC=NC=O + CCC(=O)O	exchange of groups with methane	7.9	4.0	-2.9
C#CCC=NC(=O)CC(=O)O + [H][H] ⇌ C=CCC=NC(=O)CC(=O)O	hydrogenation of the C#C bond to C=C	-41.6	-33.5	24.6
C#CCC=NC(=O)CC(=O)O + CO ⇌ C#CCC=NC(=O)CC(=O)OC + O	esterification with methanol	-4.5	-4.0	2.9
C#CCC=NC(=O)CC(=O)O + C ⇌ C#CC + CC=NC(=O)CC(=O)O	exchange of groups with methane	1.2	-0.9	0.7
C#CCC=NC(=O)CC(=O)O + ClCl ⇌ C#CCC=NC(=O)C(Cl)C(=O)O + Cl	chlorination of a saturated carbon	-21.3	-22.0	16.1
C#CCC=NC(=O)CC(=O)O + CN ⇌ C#CCC=NC(=O)CC(=O)NC + O	condensation of the acid with methylamine	-8.5	-8.8	6.5
C#CCC=NC(=O)CC(=O)O ⇌ C#CCC=NC(C)=O + O=C=O	loss of carbon dioxide	-8.9	-21.2	15.5
C#CCC=NC(=O)CC(=O)O + ClCl ⇌ C#CC(Cl)C=NC(=O)CC(=O)O + Cl	chlorination of a saturated carbon	-24.1	-24.6	18.0
N#Cc1ccc(BCC2CCC2)cc1 + O ⇌ NC(=O)c1ccc(BCC2CCC2)cc1	addition of water to the C≡N bond	-17.6	-6.0	4.4
N#Cc1ccc(BCC2CCC2)cc1 + C ⇌ C#N + Cc1ccc(BCC2CCC2)cc1	exchange of groups with methane	7.6	6.3	-4.6
N#Cc1ccc(BCC2CCC2)cc1 + ClCl ⇌ N#Cc1ccc(BCC2CCC2Cl)cc1 + Cl	chlorination of a saturated carbon	-34.8	-33.5	24.6
N#Cc1ccc(BCC2CCC2)cc1 + ClCl ⇌ N#Cc1ccc(BCC2CCC2)c(Cl)c1 + Cl	chlorination of the aromatic ring	-27.2	-26.8	19.6
N#Cc1ccc(BCC2CCC2)cc1 + ClCl ⇌ N#Cc1ccc(BCC2CCC2)cc1Cl + Cl	chlorination of the aromatic ring	-27.6	-27.2	19.9
N#Cc1ccc(BCC2CCC2)cc1 + [H][H] ⇌ CCC(C)CBc1ccc(C#N)cc1	opening of the four-membered ring with hydrogen	-35.6	-28.2	20.7
N#Cc1ccc(BCC2CCC2)cc1 + [H][H] ⇌ CCCCCBc1ccc(C#N)cc1	opening of the four-membered ring with hydrogen	-33.9	-27.2	19.9
O=C(O)C1CCC1O ⇌ OC1CCC1 + O=C=O	loss of carbon dioxide	-3.5	-14.6	10.7
O=C(O)C1CCC1O + CO ⇌ COC(=O)C1CCC1O + O	esterification with methanol	-4.0	-3.4	2.5
O=C(O)C1CCC1O + ClCl ⇌ O=C(O)C1CCC1(O)Cl + Cl	chlorination of a saturated carbon	-34.4	-33.8	24.8
O=C(O)C1CCC1O ⇌ O=C(O)C1C=CC1 + O	loss of water	17.6	5.6	-4.1
O=C(O)C1CCC1O + [H][H] ⇌ CCC(O)CC(=O)O	opening of the four-membered ring with hydrogen	-34.7	-27.7	20.3
O=C(O)C1CCC1O + [H][H] ⇌ CCC(CO)C(=O)O	opening of the four-membered ring with hydrogen	-30.7	-23.7	17.4
O=C(O)C1CCC1O + CN ⇌ CNC(=O)C1CCC1O + O	condensation of the acid with methylamine	-6.3	-6.0	4.4
O=C(O)C1CCC1O + ClCl ⇌ O=C(O)C1C(O)CC1Cl + Cl	chlorination of a saturated carbon	-29.5	-28.8	21.1
FC(F)(F)c1cc(Cc2ccccc2)on1 + ClCl ⇌ FC(F)(F)c1cc(C(Cl)c2ccccc2)on1 + Cl	chlorination of a saturated carbon	-25.0	-24.2	17.8
FC(F)(F)c1cc(Cc2ccccc2)on1 + C ⇌ Cc1cc(Cc2ccccc2)on1 + FC(F)F	exchange of groups with methane	-0.9	-3.1	2.3
FC(F)(F)c1cc(Cc2ccccc2)on1 + O[N+](=O)[O-] ⇌ O=[N+]([O-])c1ccccc1Cc1cc(C(F)(F)F)no1 + O	nitration of the aromatic ring with nitric acid	-27.3	-25.2	18.5
FC(F)(F)c1cc(Cc2ccccc2)on1 + ClCl ⇌ FC(F)(F)c1noc(Cc2ccccc2)c1Cl + Cl	chlorination of the aromatic ring	-23.1	-22.2	16.3
FC(F)(F)c1cc(Cc2ccccc2)on1 + O[N+](=O)[O-] ⇌ O=[N+]([O-])c1ccc(Cc2cc(C(F)(F)F)no2)cc1 + O	nitration of the aromatic ring with nitric acid	-29.3	-27.6	20.3
FC(F)(F)c1cc(Cc2ccccc2)on1 + ClCl ⇌ FC(F)(F)c1cc(Cc2cccc(Cl)c2)on1 + Cl	chlorination of the aromatic ring	-28.9	-28.1	20.6
FC(F)(F)c1cc(Cc2ccccc2)on1 + C ⇌ Cc1cc(C(F)(F)F)no1 + Cc1ccccc1	exchange of groups with methane	2.6	-0.9	0.7